## Geometry and vibrations (computed, gas phase, Å, at the energy minimum)

### COCCO[SiH2]O, C3H10O3Si

Harmonic vibrations (cm^-1): 45, 84, 113, 147, 216, 232, 300, 304, 380, 527, 540, 686, 744, 785, 861, 892, 947, 964, 994, 1026, 1061, 1128, 1146, 1186, 1191, 1238, 1276, 1331, 1405, 1436, 1482, 1501, 1505, 1508, 1522, 2231, 2311, 2997, 3011, 3018, 3049, 3074, 3088, 3146, 3752
Zero-point energy: 361.2 kJ/mol
Entropy at 298.15 K (vibrations below 60 cm^-1 counted as 60): 392.5 J/(mol K)
Rotational constants (GHz): 3.303, 1.507, 1.099

17
C3H10O3Si
C 1.085 -2.136 0.047
O 0.294 -0.999 -0.240
C 1.095 0.124 -0.562
C 0.213 1.312 -0.853
O -0.411 1.811 0.312
Si -1.867 1.279 0.843
O -1.765 -0.186 1.546
H 1.709 -2.398 -0.810
H 0.408 -2.957 0.263
H 1.727 -1.955 0.913
H 1.766 0.358 0.272
H 1.701 -0.101 -1.447
H -0.531 1.034 -1.606
H 0.833 2.108 -1.266
H -2.767 1.238 -0.329
H -2.328 2.231 1.856
H -1.163 -0.764 1.062

### COCCO[SiH2]S(C)(=O)=O, C4H12O4SSi

Harmonic vibrations (cm^-1): 42, 70, 88, 92, 130, 150, 162, 180, 211, 227, 271, 290, 337, 349, 447, 454, 498, 559, 582, 719, 756, 777, 854, 864, 941, 969, 975, 985, 1018, 1107, 1136, 1165, 1170, 1189, 1234, 1305, 1314, 1336, 1341, 1402, 1438, 1454, 1473, 1481, 1495, 1500, 1510, 1511, 2277, 2312, 3006, 3014, 3042, 3042, 3091, 3094, 3107, 3144, 3151, 3164
Zero-point energy: 448.6 kJ/mol
Entropy at 298.15 K (vibrations below 60 cm^-1 counted as 60): 474.2 J/(mol K)
Rotational constants (GHz): 1.416, 0.760, 0.584

22
C4H12O4SSi
C -0.622 1.820 1.421
O 0.387 1.701 0.432
C -0.088 2.000 -0.861
C -0.742 0.818 -1.538
O 0.263 -0.149 -1.853
Si 0.186 -1.734 -1.545
S 0.034 -2.088 0.626
C 1.450 -1.342 1.383
O 0.102 -3.514 0.848
O -1.132 -1.355 1.082
H -1.447 1.130 1.246
H -0.163 1.570 2.374
H -0.996 2.847 1.460
H -0.801 2.832 -0.825
H 0.774 2.307 -1.452
H -1.205 1.142 -2.471
H -1.508 0.380 -0.895
H 1.427 -2.345 -2.029
H -1.039 -2.395 -2.022
H 2.343 -1.862 1.045
H 1.463 -0.286 1.119
H 1.313 -1.478 2.455

### COCO[SiH2]C#N, C3H7NO2Si

Harmonic vibrations (cm^-1): 58, 62, 129, 155, 181, 200, 251, 368, 412, 570, 595, 683, 775, 799, 914, 956, 961, 1080, 1138, 1188, 1197, 1247, 1330, 1441, 1484, 1502, 1515, 1534, 2236, 2293, 2325, 3030, 3047, 3109, 3112, 3166
Zero-point energy: 269.4 kJ/mol
Entropy at 298.15 K (vibrations below 60 cm^-1 counted as 60): 391.2 J/(mol K)
Rotational constants (GHz): 2.814, 1.884, 1.239

14
C3H7NO2Si
C 0.693 0.524 -1.631
O 0.158 -0.683 -1.098
C 0.866 -1.162 -0.010
O 0.605 -0.417 1.169
Si -0.921 -0.102 1.645
C -1.622 1.335 0.706
N -2.044 2.249 0.131
H 1.722 0.364 -1.961
H 0.073 0.791 -2.479
H 0.664 1.329 -0.898
H 1.943 -1.104 -0.172
H 0.551 -2.194 0.134
H -1.822 -1.239 1.414
H -0.865 0.309 3.048

### COCO[SiH2]CF, C3H9FO2Si

Harmonic vibrations (cm^-1): 33, 54, 80, 120, 146, 188, 227, 299, 411, 507, 588, 729, 744, 791, 875, 896, 957, 964, 1031, 1087, 1140, 1186, 1194, 1239, 1247, 1323, 1334, 1440, 1479, 1481, 1500, 1520, 1534, 2247, 2295, 3020, 3032, 3049, 3091, 3094, 3111, 3156
Zero-point energy: 325.6 kJ/mol
Entropy at 298.15 K (vibrations below 60 cm^-1 counted as 60): 406.2 J/(mol K)
Rotational constants (GHz): 3.395, 1.251, 1.003

16
C3H9FO2Si
C 1.505 1.507 0.215
O 1.261 0.245 0.815
C 0.109 0.241 1.597
O -1.061 0.320 0.821
Si -1.510 -0.912 -0.175
C -0.369 -1.041 -1.667
F -0.915 -1.996 -2.540
H 0.682 1.801 -0.437
H 2.415 1.410 -0.369
H 1.644 2.274 0.981
H 0.094 1.100 2.271
H 0.133 -0.691 2.162
H -2.872 -0.602 -0.628
H -1.466 -2.191 0.562
H 0.635 -1.365 -1.395
H -0.287 -0.099 -2.212